## Electron affinities of radicals (calculated, gas phase, 298.15 K, from a machine-learned potential, ±0.5 kcal/mol)

radical: anion | electron affinity (kcal/mol)
N#C[CH]Cc1cccc(C2CC2)c1: N#C[CH-]Cc1cccc(C2CC2)c1 | 36.7
CSC(Cl)C[O]: CSC(Cl)C[O-] | 58.1